Effects of one substituent (calculated, isolated molecules, 298.15 K, ±0.6 kcal/mol)

**Bond dissociation enthalpy**

{"substituent": "vinyl", "molecule": "C=Cc1cccc(CCc2ccccc2)c1", "product": "C=Cc1[c]c(CCc2ccccc2)ccc1 + [H]", "bond_dissociation_enthalpy_kcal_per_mol": 112.3}
{"substituent": "phosphono", "molecule": "O=P(O)(O)c1cccc(CCc2ccccc2)c1", "product": "O=P(O)(O)c1[c]c(CCc2ccccc2)ccc1 + [H]", "bond_dissociation_enthalpy_kcal_per_mol": 112.3}
{"substituent": "formyl", "molecule": "O=Cc1cccc(CCc2ccccc2)c1", "product": "O=Cc1[c]c(CCc2ccccc2)ccc1 + [H]", "bond_dissociation_enthalpy_kcal_per_mol": 113.4}
{"substituent": "methylperoxy", "molecule": "COOc1cccc(CCc2ccccc2)c1", "product": "COOc1[c]c(CCc2ccccc2)ccc1 + [H]", "bond_dissociation_enthalpy_kcal_per_mol": 114.2}
{"substituent": "methylthio", "molecule": "CSc1cccc(CCc2ccccc2)c1", "product": "CSc1[c]c(CCc2ccccc2)ccc1 + [H]", "bond_dissociation_enthalpy_kcal_per_mol": 112.0}
{"substituent": "acetoxy", "molecule": "CC(=O)Oc1cccc(CCc2ccccc2)c1", "product": "CC(=O)Oc1[c]c(CCc2ccccc2)ccc1 + [H]", "bond_dissociation_enthalpy_kcal_per_mol": 113.9}
{"substituent": "H", "molecule": "c1ccc(CCc2ccccc2)cc1", "product": "[c]1ccccc1CCc1ccccc1 + [H]", "bond_dissociation_enthalpy_kcal_per_mol": 112.4}
{"substituent": "dimethylphosphoryl", "molecule": "CP(C)(=O)c1cccc(CCc2ccccc2)c1", "product": "CP(C)(=O)c1[c]c(CCc2ccccc2)ccc1 + [H]", "bond_dissociation_enthalpy_kcal_per_mol": 111.6}
{"substituent": "amino", "molecule": "Nc1cccc(CCc2ccccc2)c1", "product": "Nc1[c]c(CCc2ccccc2)ccc1 + [H]", "bond_dissociation_enthalpy_kcal_per_mol": 113.4}
{"substituent": "fluoro", "molecule": "Fc1cccc(CCc2ccccc2)c1", "product": "Fc1[c]c(CCc2ccccc2)ccc1 + [H]", "bond_dissociation_enthalpy_kcal_per_mol": 115.0}
{"substituent": "cyano", "molecule": "N#Cc1cccc(CCc2ccccc2)c1", "product": "N#Cc1[c]c(CCc2ccccc2)ccc1 + [H]", "bond_dissociation_enthalpy_kcal_per_mol": 114.3}
{"substituent": "carboxy", "molecule": "O=C(O)c1cccc(CCc2ccccc2)c1", "product": "O=C(O)c1[c]c(CCc2ccccc2)ccc1 + [H]", "bond_dissociation_enthalpy_kcal_per_mol": 113.6}
{"substituent": "methyl", "molecule": "Cc1cccc(CCc2ccccc2)c1", "product": "Cc1[c]c(CCc2ccccc2)ccc1 + [H]", "bond_dissociation_enthalpy_kcal_per_mol": 112.5}
{"substituent": "chloromethyl", "molecule": "ClCc1cccc(CCc2ccccc2)c1", "product": "ClCc1[c]c(CCc2ccccc2)ccc1 + [H]", "bond_dissociation_enthalpy_kcal_per_mol": 113.2}
{"substituent": "isopropyl", "molecule": "CC(C)c1cccc(CCc2ccccc2)c1", "product": "CC(C)c1[c]c(CCc2ccccc2)ccc1 + [H]", "bond_dissociation_enthalpy_kcal_per_mol": 112.1}
{"substituent": "hydroxymethyl", "molecule": "OCc1cccc(CCc2ccccc2)c1", "product": "OCc1[c]c(CCc2ccccc2)ccc1 + [H]", "bond_dissociation_enthalpy_kcal_per_mol": 112.6}

**Deprotonation enthalpy**

{"substituent": "formyl", "molecule": "CN(CC=O)C(=O)CO", "product": "CN(CC=O)C(=O)[CH-]O", "deprotonation_enthalpy_kcal_per_mol": 366.6}
{"substituent": "tert-butyl", "molecule": "CN(CC(C)(C)C)C(=O)CO", "product": "CN(CC(C)(C)C)C(=O)[CH-]O", "deprotonation_enthalpy_kcal_per_mol": 372.4}
{"substituent": "acetyl", "molecule": "CC(=O)CN(C)C(=O)CO", "product": "CC(=O)CN(C)C(=O)[CH-]O", "deprotonation_enthalpy_kcal_per_mol": 365.3}
{"substituent": "hydroxymethyl", "molecule": "CN(CCO)C(=O)CO", "product": "CN(CCO)C(=O)[CH-]O", "deprotonation_enthalpy_kcal_per_mol": 362.3}
{"substituent": "acetamido", "molecule": "CC(=O)NCN(C)C(=O)CO", "product": "CC(=O)NCN(C)C(=O)[CH-]O", "deprotonation_enthalpy_kcal_per_mol": 364.3}
{"substituent": "H", "molecule": "CN(C)C(=O)CO", "product": "CN(C)C(=O)[CH-]O", "deprotonation_enthalpy_kcal_per_mol": 373.7}
{"substituent": "dimethylamino", "molecule": "CN(C)CN(C)C(=O)CO", "product": "CN(C)CN(C)C(=O)[CH-]O", "deprotonation_enthalpy_kcal_per_mol": 372.0}
{"substituent": "amino", "molecule": "CN(CN)C(=O)CO", "product": "CN(CN)C(=O)[CH-]O", "deprotonation_enthalpy_kcal_per_mol": 370.9}
{"substituent": "fluoro", "molecule": "CN(CF)C(=O)CO", "product": "CN(CF)C(=O)[CH-]O", "deprotonation_enthalpy_kcal_per_mol": 367.0}
{"substituent": "vinyl", "molecule": "C=CCN(C)C(=O)CO", "product": "C=CCN(C)C(=O)[CH-]O", "deprotonation_enthalpy_kcal_per_mol": 372.1}
{"substituent": "benzyl", "molecule": "CN(CCc1ccccc1)C(=O)CO", "product": "CN(CCc1ccccc1)C(=O)[CH-]O", "deprotonation_enthalpy_kcal_per_mol": 370.8}
{"substituent": "cyano", "molecule": "CN(CC#N)C(=O)CO", "product": "CN(CC#N)C(=O)[CH-]O", "deprotonation_enthalpy_kcal_per_mol": 361.7}
{"substituent": "phenyl", "molecule": "CN(Cc1ccccc1)C(=O)CO", "product": "CN(Cc1ccccc1)C(=O)[CH-]O", "deprotonation_enthalpy_kcal_per_mol": 369.1}
{"substituent": "aminomethyl", "molecule": "CN(CCN)C(=O)CO", "product": "CN(CCN)C(=O)[CH-]O", "deprotonation_enthalpy_kcal_per_mol": 370.1}
{"substituent": "trifluoromethyl", "molecule": "CN(CC(F)(F)F)C(=O)CO", "product": "CN(CC(F)(F)F)C(=O)[CH-]O", "deprotonation_enthalpy_kcal_per_mol": 364.6}
{"substituent": "methylsulfonyl", "molecule": "CN(CS(C)(=O)=O)C(=O)CO", "product": "CN(CS(C)(=O)=O)C(=O)[CH-]O", "deprotonation_enthalpy_kcal_per_mol": 356.8}
{"substituent": "ethynyl", "molecule": "C#CCN(C)C(=O)CO", "product": "C#CCN(C)C(=O)[CH-]O", "deprotonation_enthalpy_kcal_per_mol": 368.5}
{"substituent": "methylthio", "molecule": "CSCN(C)C(=O)CO", "product": "CSCN(C)C(=O)[CH-]O", "deprotonation_enthalpy_kcal_per_mol": 366.7}
{"substituent": "hydroxy", "molecule": "CN(CO)C(=O)CO", "product": "CN(CO)C(=O)[CH-]O", "deprotonation_enthalpy_kcal_per_mol": 365.6}
{"substituent": "acetoxy", "molecule": "CC(=O)OCN(C)C(=O)CO", "product": "CC(=O)OCN(C)C(=O)[CH-]O", "deprotonation_enthalpy_kcal_per_mol": 365.4}
{"substituent": "methoxycarbonyl", "molecule": "COC(=O)CN(C)C(=O)CO", "product": "COC(=O)CN(C)C(=O)[CH-]O", "deprotonation_enthalpy_kcal_per_mol": 371.2}
{"substituent": "ethyl", "molecule": "CCCN(C)C(=O)CO", "product": "CCCN(C)C(=O)[CH-]O", "deprotonation_enthalpy_kcal_per_mol": 373.9}
{"substituent": "mercapto", "molecule": "CN(CS)C(=O)CO", "product": "CN(CS)C(=O)[CH-]O", "deprotonation_enthalpy_kcal_per_mol": 365.5}
{"substituent": "methoxy", "molecule": "COCN(C)C(=O)CO", "product": "COCN(C)C(=O)[CH-]O", "deprotonation_enthalpy_kcal_per_mol": 369.6}
{"substituent": "carbamoyl", "molecule": "CN(CC(N)=O)C(=O)CO", "product": "CN(CC(N)=O)C(=O)[CH-]O", "deprotonation_enthalpy_kcal_per_mol": 360.8}
{"substituent": "methyl", "molecule": "CCN(C)C(=O)CO", "product": "CCN(C)C(=O)[CH-]O", "deprotonation_enthalpy_kcal_per_mol": 374.0}
{"substituent": "cyclopropyl", "molecule": "CN(CC1CC1)C(=O)CO", "product": "CN(CC1CC1)C(=O)[CH-]O", "deprotonation_enthalpy_kcal_per_mol": 372.6}
{"substituent": "nitro", "molecule": "CN(C[N+](=O)[O-])C(=O)CO", "product": "CN(C[N+](=O)[O-])C(=O)[CH-]O", "deprotonation_enthalpy_kcal_per_mol": 359.7}
{"substituent": "isopropyl", "molecule": "CC(C)CN(C)C(=O)CO", "product": "CC(C)CN(C)C(=O)[CH-]O", "deprotonation_enthalpy_kcal_per_mol": 373.7}

**Proton affinity**

{"substituent": "cyclopropyl", "molecule": "NC(=O)c1cccc(C(=O)NCC2CC2)c1", "product": "NC(=O)c1cccc(C(=[OH+])NCC2CC2)c1", "proton_affinity_kcal_per_mol": 219.7}
{"substituent": "ethyl", "molecule": "CCCNC(=O)c1cccc(C(N)=O)c1", "product": "CCCNC(=[OH+])c1cccc(C(N)=O)c1", "proton_affinity_kcal_per_mol": 218.3}
{"substituent": "cyano", "molecule": "N#CCNC(=O)c1cccc(C(N)=O)c1", "product": "N#CCNC(=[OH+])c1cccc(C(N)=O)c1", "proton_affinity_kcal_per_mol": 206.1}
{"substituent": "trifluoromethyl", "molecule": "NC(=O)c1cccc(C(=O)NCC(F)(F)F)c1", "product": "NC(=O)c1cccc(C(=[OH+])NCC(F)(F)F)c1", "proton_affinity_kcal_per_mol": 208.9}
{"substituent": "amino", "molecule": "NCNC(=O)c1cccc(C(N)=O)c1", "product": "NCNC(=[OH+])c1cccc(C(N)=O)c1", "proton_affinity_kcal_per_mol": 217.2}
{"substituent": "ethynyl", "molecule": "C#CCNC(=O)c1cccc(C(N)=O)c1", "product": "C#CCNC(=[OH+])c1cccc(C(N)=O)c1", "proton_affinity_kcal_per_mol": 215.2}
{"substituent": "formyl", "molecule": "NC(=O)c1cccc(C(=O)NCC=O)c1", "product": "NC(=O)c1cccc(C(=[OH+])NCC=O)c1", "proton_affinity_kcal_per_mol": 214.6}
{"substituent": "acetamido", "molecule": "CC(=O)NCNC(=O)c1cccc(C(N)=O)c1", "product": "CC(=O)NCNC(=[OH+])c1cccc(C(N)=O)c1", "proton_affinity_kcal_per_mol": 217.3}
{"substituent": "chloro", "molecule": "NC(=O)c1cccc(C(=O)NCCl)c1", "product": "NC(=O)c1cccc(C(=[OH+])NCCl)c1", "proton_affinity_kcal_per_mol": 208.9}
{"substituent": "mercapto", "molecule": "NC(=O)c1cccc(C(=O)NCS)c1", "product": "NC(=O)c1cccc(C(=[OH+])NCS)c1", "proton_affinity_kcal_per_mol": 212.2}
{"substituent": "nitro", "molecule": "NC(=O)c1cccc(C(=O)NC[N+](=O)[O-])c1", "product": "NC(=O)c1cccc(C(=[OH+])NC[N+](=O)[O-])c1", "proton_affinity_kcal_per_mol": 206.0}
{"substituent": "carboxy", "molecule": "NC(=O)c1cccc(C(=O)NCC(=O)O)c1", "product": "NC(=O)c1cccc(C(=[OH+])NCC(=O)O)c1", "proton_affinity_kcal_per_mol": 214.7}
{"substituent": "acetoxy", "molecule": "CC(=O)OCNC(=O)c1cccc(C(N)=O)c1", "product": "CC(=O)OCNC(=[OH+])c1cccc(C(N)=O)c1", "proton_affinity_kcal_per_mol": 220.3}
{"substituent": "methoxy", "molecule": "COCNC(=O)c1cccc(C(N)=O)c1", "product": "COCNC(=[OH+])c1cccc(C(N)=O)c1", "proton_affinity_kcal_per_mol": 217.9}
{"substituent": "fluoro", "molecule": "NC(=O)c1cccc(C(=O)NCF)c1", "product": "NC(=O)c1cccc(C(=[OH+])NCF)c1", "proton_affinity_kcal_per_mol": 208.1}
{"substituent": "methylthio", "molecule": "CSCNC(=O)c1cccc(C(N)=O)c1", "product": "CSCNC(=[OH+])c1cccc(C(N)=O)c1", "proton_affinity_kcal_per_mol": 216.5}
{"substituent": "methoxycarbonyl", "molecule": "COC(=O)CNC(=O)c1cccc(C(N)=O)c1", "product": "COC(=O)CNC(=[OH+])c1cccc(C(N)=O)c1", "proton_affinity_kcal_per_mol": 219.7}
{"substituent": "isopropyl", "molecule": "CC(C)CNC(=O)c1cccc(C(N)=O)c1", "product": "CC(C)CNC(=[OH+])c1cccc(C(N)=O)c1", "proton_affinity_kcal_per_mol": 218.8}
{"substituent": "tert-butyl", "molecule": "CC(C)(C)CNC(=O)c1cccc(C(N)=O)c1", "product": "CC(C)(C)CNC(=[OH+])c1cccc(C(N)=O)c1", "proton_affinity_kcal_per_mol": 219.2}
{"substituent": "methylsulfonyl", "molecule": "CS(=O)(=O)CNC(=O)c1cccc(C(N)=O)c1", "product": "CS(=O)(=O)CNC(=[OH+])c1cccc(C(N)=O)c1", "proton_affinity_kcal_per_mol": 214.1}
{"substituent": "H", "molecule": "CNC(=O)c1cccc(C(N)=O)c1", "product": "CNC(=[OH+])c1cccc(C(N)=O)c1", "proton_affinity_kcal_per_mol": 216.4}
{"substituent": "bromo", "molecule": "NC(=O)c1cccc(C(=O)NCBr)c1", "product": "NC(=O)c1cccc(C(=[OH+])NCBr)c1", "proton_affinity_kcal_per_mol": 209.4}
{"substituent": "carbamoyl", "molecule": "NC(=O)CNC(=O)c1cccc(C(N)=O)c1", "product": "NC(=O)CNC(=[OH+])c1cccc(C(N)=O)c1", "proton_affinity_kcal_per_mol": 223.3}
{"substituent": "methyl", "molecule": "CCNC(=O)c1cccc(C(N)=O)c1", "product": "CCNC(=[OH+])c1cccc(C(N)=O)c1", "proton_affinity_kcal_per_mol": 217.9}
{"substituent": "hydroxymethyl", "molecule": "NC(=O)c1cccc(C(=O)NCCO)c1", "product": "NC(=O)c1cccc(C(=[OH+])NCCO)c1", "proton_affinity_kcal_per_mol": 219.2}
{"substituent": "hydroxy", "molecule": "NC(=O)c1cccc(C(=O)NCO)c1", "product": "NC(=O)c1cccc(C(=[OH+])NCO)c1", "proton_affinity_kcal_per_mol": 211.1}
{"substituent": "vinyl", "molecule": "C=CCNC(=O)c1cccc(C(N)=O)c1", "product": "C=CCNC(=[OH+])c1cccc(C(N)=O)c1", "proton_affinity_kcal_per_mol": 217.3}
{"substituent": "acetyl", "molecule": "CC(=O)CNC(=O)c1cccc(C(N)=O)c1", "product": "CC(=O)CNC(=[OH+])c1cccc(C(N)=O)c1", "proton_affinity_kcal_per_mol": 218.4}